Electron affinities of radicals, calculated (isolated molecules, 298.15 K, machine-learned potential, ±0.02 eV):

radical: anion; electron affinity (eV)
[C]#CCCCC: [C-]#CCCCC; 2.872
[C]#CCCCCC1CC1: [C-]#CCCCCC1CC1; 2.896
[C]#CCCCCCC#N: [C-]#CCCCCCC#N; 3.302
C#CCCCC[CH]C#N: C#CCCCC[CH-]C#N; 1.561
[C]#CCCCCCC(C)=O: [C-]#CCCCCCC(C)=O; 3.215
C#CCCCC[CH]C(C)=O: C#CCCCC[CH-]C(C)=O; 1.809
C#CCCCCCC([CH2])=O: C#CCCCCCC([CH2-])=O; 1.991
[C]#CCCCCCC=C: [C-]#CCCCCCC=C; 2.965
[C]#CCCCCCF: [C-]#CCCCCCF; 3.040
[C]#CCCCCCN: [C-]#CCCCCCN; 3.078
C#CCCCCC[NH]: C#CCCCCC[NH-]; 0.844
[C]#CCCCCCc1ccccc1: [C-]#CCCCCCc1ccccc1; 3.129
[C]#CCCCCF: [C-]#CCCCCF; 3.049